Calculated positions (Å) and forces (eV/Å, ±0.009), one bond to hydrogen stretched or pressed. Atoms in the order of the SMILES, hydrogens last

molecule                             bond    relaxed length (Å)  length (Å)  force on H, away from its neighbour (eV/Å)  energy above the relaxed shape (eV)
Br[C@@H]1CCN=N1                      C4–H11  1.086               1.411       -4.573                                      1.010
CP(C)c1cc(-c2ccccc2)n[nH]1           C9–H23  1.081               0.995       3.865                                       0.153
Cc1cc(C(F)F)no1                      C5–H14  1.087               1.196       -2.697                                      0.163
CC(C)[C@@H]1C(=O)OC[C@@H]1[C@H]1CO1  C4–H20  1.098               1.010       3.552                                       0.143

Br[C@@H]1CCN=N1

11
positions, forces
Br 0.092 -2.530 -0.264 0.002 0.007 -0.002
C -0.299 -0.714 -0.847 -0.003 0.008 -0.009
C 0.701 0.295 -0.323 0.046 0.215 -0.002
C 0.023 0.725 0.969 0.226 3.676 0.687
N -1.414 0.415 0.756 0.046 0.279 0.159
N -1.591 -0.347 -0.206 0.055 -0.025 -0.014
H -0.420 -0.771 -1.921 0.005 0.004 0.009
H 1.691 -0.125 -0.185 0.002 0.009 0.026
H 0.761 1.131 -1.020 0.001 -0.024 0.000
H 0.339 0.143 1.835 0.030 0.303 0.103
H 0.148 2.096 1.279 -0.410 -4.453 -0.960

CP(C)c1cc(-c2ccccc2)n[nH]1

27
positions, forces
C 3.596 0.057 1.738 -0.025 0.011 0.001
P 2.363 -1.130 2.403 -0.005 0.010 -0.007
C 2.741 -2.578 1.342 0.010 -0.008 0.002
C 0.871 -0.521 1.571 0.030 -0.008 0.009
C 0.540 -0.218 0.263 0.007 -0.006 0.010
C -0.803 0.214 0.302 0.004 0.005 -0.042
C -1.656 0.658 -0.808 -0.005 -0.003 0.017
C -2.975 1.054 -0.573 0.067 -0.019 0.000
C -3.781 1.476 -1.621 3.492 -1.044 -0.685
C -3.284 1.508 -2.921 0.091 -0.025 -0.026
C -1.973 1.115 -3.164 -0.026 0.010 0.007
C -1.165 0.693 -2.114 -0.024 0.006 0.007
N -1.276 0.182 1.552 -0.016 -0.001 0.021
N -0.252 -0.263 2.287 -0.018 0.015 -0.007
H 3.417 1.043 2.164 0.001 -0.011 -0.010
H 3.553 0.125 0.651 0.004 -0.003 0.011
H 4.591 -0.269 2.038 0.016 -0.001 0.000
H 2.756 -2.317 0.284 0.001 0.006 -0.008
H 3.716 -2.975 1.625 0.002 -0.001 0.003
H 1.996 -3.354 1.506 -0.009 -0.004 -0.001
H 1.184 -0.301 -0.594 0.004 0.001 -0.008
H -3.356 1.027 0.438 0.002 0.002 -0.016
H -4.718 1.757 -1.441 -3.641 1.087 0.707
H -3.912 1.837 -3.737 0.004 -0.006 0.017
H -1.577 1.136 -4.169 0.008 -0.003 -0.014
H -0.147 0.390 -2.315 0.021 -0.006 -0.004
H -0.366 -0.370 3.279 0.001 -0.006 0.014

Cc1cc(C(F)F)no1

14
positions, forces
C -1.391 -0.588 -2.067 0.002 -0.016 -0.020
C -0.765 -0.216 -0.777 0.016 0.006 0.015
C 0.519 -0.121 -0.351 -0.008 0.002 -0.002
C 0.384 0.290 0.999 -0.039 0.037 0.110
C 1.445 0.568 2.005 -0.784 0.669 2.199
F 2.262 1.555 1.555 -0.090 -0.088 0.085
F 2.221 -0.533 2.175 -0.089 0.124 0.022
N -0.865 0.431 1.355 0.002 -0.007 -0.002
O -1.604 0.110 0.229 0.003 -0.002 -0.014
H -1.983 0.239 -2.456 -0.002 0.006 0.000
H -0.620 -0.840 -2.789 -0.012 0.005 0.007
H -2.049 -1.445 -1.938 0.002 0.001 0.004
H 1.419 -0.310 -0.904 0.006 -0.005 -0.004
H 0.990 0.891 3.063 0.991 -0.733 -2.399

CC(C)[C@@H]1C(=O)OC[C@@H]1[C@H]1CO1

26
positions, forces
C 0.401 -2.316 -0.314 -0.022 0.015 0.016
C -0.510 -1.311 0.387 -0.068 0.030 -0.089
C -1.107 -1.953 1.635 0.007 -0.016 0.016
C 0.274 -0.046 0.732 -2.270 0.822 -2.280
C -0.534 1.094 1.342 -0.068 0.021 -0.072
O -1.562 1.055 1.952 -0.001 0.002 0.020
O 0.100 2.267 1.091 0.001 0.007 0.018
C 1.247 2.039 0.254 0.026 0.002 0.011
C 1.005 0.688 -0.403 -0.076 0.025 -0.073
C 0.164 0.800 -1.654 0.038 -0.025 0.017
C -0.750 1.911 -1.915 -0.038 0.007 -0.027
O 0.524 1.834 -2.569 0.005 0.012 -0.007
H -0.155 -3.221 -0.557 0.004 -0.008 -0.004
H 1.223 -2.599 0.346 0.013 -0.006 0.001
H 0.832 -1.930 -1.237 0.002 0.001 -0.005
H -1.327 -1.035 -0.286 -0.004 -0.026 0.002
H -1.642 -2.863 1.365 0.000 0.001 0.001
H -1.789 -1.281 2.145 -0.004 0.009 0.003
H -0.312 -2.231 2.330 0.003 -0.002 0.002
H 0.963 -0.286 1.430 2.433 -0.878 2.435
H 2.141 2.023 0.878 -0.008 0.003 0.000
H 1.315 2.858 -0.455 0.000 0.005 -0.008
H 1.948 0.208 -0.660 0.009 -0.006 0.006
H -0.059 -0.141 -2.143 -0.003 0.001 0.001
H -1.602 1.750 -2.563 0.023 0.006 0.018
H -0.846 2.710 -1.192 -0.001 0.000 -0.005